Bond lengths and angles (computed, gas phase, atoms numbered as in the SMILES, hydrogens last)

CCO[C@@]12CCCCC[C@@H](S(=O)(=O)NB(O)O)[C@H]1CCC[C@H]2OC

bond	length (Å)
C1-C2	1.512
C2-O3	1.429
O3-C4	1.424
C4-C5	1.543
C5-C6	1.543
C6-C7	1.535
C7-C8	1.531
C8-C9	1.526
C9-C10	1.537
C10-S11	1.784
S11=O12	1.439
S11=O13	1.425
S11-N14	1.631
N14-B15	1.450
B15-O16	1.352
B15-O17	1.362
C10-C18	1.530
C18-C19	1.535
C19-C20	1.535
C20-C21	1.525
C21-C22	1.541
C22-O23	1.417
O23-C24	1.410
C18-C4	1.552
C22-C4	1.552

angle	value (degrees)
C1-C2-O3	110.0
C2-O3-C4	120.8
O3-C4-C5	112.3
O3-C4-C18	105.9
O3-C4-C22	112.6
C5-C4-C18	115.0
C5-C4-C22	107.8
C18-C4-C22	103.0
C4-C5-C6	120.0
C5-C6-C7	118.3
C6-C7-C8	115.6
C7-C8-C9	114.3
C8-C9-C10	111.9
C9-C10-S11	108.6

CCO[C@@]12CCCCC[C@@H]1CCC[C@H]2C(=O)[C@H]1CCCNC1

bond	length (Å)
C1-C2	1.511
C2-O3	1.416
O3-C4	1.437
C4-C5	1.531
C5-C6	1.529
C6-C7	1.527
C7-C8	1.537
C8-C9	1.529
C9-C10	1.532
C10-C11	1.529
C11-C12	1.523
C12-C13	1.524
C13-C14	1.540
C14-C15	1.526
C15=O16	1.215
C15-C17	1.519
C17-C18	1.540
C18-C19	1.525
C19-C20	1.527
C20-N21	1.456
N21-C22	1.456
C10-C4	1.538
C22-C17	1.531
C14-C4	1.554

angle	value (degrees)
C1-C2-O3	107.2
C2-O3-C4	117.9
O3-C4-C5	111.0
O3-C4-C10	104.2
O3-C4-C14	108.6
C5-C4-C10	114.4
C5-C4-C14	108.4
C10-C4-C14	110.1
C4-C5-C6	116.9
C5-C6-C7	113.4
C6-C7-C8	115.4
C7-C8-C9	116.6
C8-C9-C10	117.9
C9-C10-C11	112.9

CCO[C@@]12CCCCCC[C@@H]1CCN2

bond	length (Å)
C1-C2	1.511
C2-O3	1.410
O3-C4	1.451
C4-C5	1.519
C5-C6	1.535
C6-C7	1.527
C7-C8	1.529
C8-C9	1.536
C9-C10	1.535
C10-C11	1.529
C11-C12	1.542
C12-C13	1.544
C13-N14	1.468
C11-C4	1.531
N14-C4	1.438

angle	value (degrees)
C1-C2-O3	107.6
C2-O3-C4	116.7
O3-C4-C5	109.8
O3-C4-C11	101.9
O3-C4-N14	112.8
C5-C4-C11	118.6
C5-C4-N14	111.6
C11-C4-N14	101.6
C4-C5-C6	113.5
C5-C6-C7	115.6
C6-C7-C8	117.1
C7-C8-C9	114.6
C8-C9-C10	116.5
C9-C10-C11	119.8

CCO[C@@]12CCCCCC[C@H]1CCN2

bond	length (Å)
C1-C2	1.510
C2-O3	1.412
O3-C4	1.439
C4-C5	1.529
C5-C6	1.527
C6-C7	1.528
C7-C8	1.528
C8-C9	1.530
C9-C10	1.528
C10-C11	1.522
C11-C12	1.542
C12-C13	1.536
C13-N14	1.462
C11-C4	1.535
N14-C4	1.443

angle	value (degrees)
C1-C2-O3	107.7
C2-O3-C4	115.6
O3-C4-C5	111.7
O3-C4-C11	104.9
O3-C4-N14	113.7
C5-C4-C11	118.1
C5-C4-N14	107.8
C11-C4-N14	100.4
C4-C5-C6	118.4
C5-C6-C7	117.4
C6-C7-C8	117.7
C7-C8-C9	117.6
C8-C9-C10	117.5
C9-C10-C11	117.6